Enthalpies of isomers (calculated, isolated molecules, 298.15 K)

**C11H15N7O4 (±1.3 kJ/mol)**

{"isomer": "O=CCN[C@H]1CCCN[C@@]1(C(=O)Nc1cnnnc1)[N+](=O)[O-]", "delta_h_relative_to_the_lowest_isomer_listed_kj_per_mol": 0.0}
{"isomer": "O=CCN[C@H]1CCCN[C@]1(C(=O)Nc1cnnnc1)[N+](=O)[O-]", "delta_h_relative_to_the_lowest_isomer_listed_kj_per_mol": 17.7}

**C12H13F3N2O3 (±1.3 kJ/mol)**

{"isomer": "O=C(O[C@H]1CCC[C@H](C(F)(F)F)C1)c1cnc(O)cn1", "delta_h_relative_to_the_lowest_isomer_listed_kj_per_mol": 0.0}
{"isomer": "O=C(O[C@H]1CCC[C@@H](C(F)(F)F)C1)c1cnc(O)cn1", "delta_h_relative_to_the_lowest_isomer_listed_kj_per_mol": 3.0}

**C4H5BF3NO3 (±2 kJ/mol)**

{"isomer": "O=C(CB(O)O)/N=C/C(F)(F)F", "delta_h_relative_to_the_lowest_isomer_listed_kj_per_mol": 0.0}
{"isomer": "O=C(CC(F)(F)F)/N=C/B(O)O", "delta_h_relative_to_the_lowest_isomer_listed_kj_per_mol": 2.4}

**C3H5NO4 (±0.8 kJ/mol)**

{"isomer": "CO/C=C/O[N+](=O)[O-]", "delta_h_relative_to_the_lowest_isomer_listed_kj_per_mol": 0.0}
{"isomer": "CO/C=C\\O[N+](=O)[O-]", "delta_h_relative_to_the_lowest_isomer_listed_kj_per_mol": 10.7}

**C6H12O2Si (±0.8 kJ/mol)**

{"isomer": "C[Si](C)(C)O/C=C/C=O", "delta_h_relative_to_the_lowest_isomer_listed_kj_per_mol": 0.0}
{"isomer": "C[Si](C)(C)O/C=C\\C=O", "delta_h_relative_to_the_lowest_isomer_listed_kj_per_mol": 7.3}

**C11H12N2 (±2 kJ/mol)**

{"isomer": "c1cc2c3c([nH]c2cn1)CCCC3", "delta_h_relative_to_the_lowest_isomer_listed_kj_per_mol": 0.0}
{"isomer": "Cc1ccc2ccc(CN)cc2n1", "delta_h_relative_to_the_lowest_isomer_listed_kj_per_mol": 4.4}
{"isomer": "CCc1cc2cnccc2nc1C", "delta_h_relative_to_the_lowest_isomer_listed_kj_per_mol": 6.7}
{"isomer": "c1ccc2c3c([nH]c2c1)CNCC3", "delta_h_relative_to_the_lowest_isomer_listed_kj_per_mol": 28.3}
{"isomer": "C=Cc1nc2ccc(CC)cc2[nH]1", "delta_h_relative_to_the_lowest_isomer_listed_kj_per_mol": 28.8}
{"isomer": "Nc1ccc(Cc2ccccc2)[nH]1", "delta_h_relative_to_the_lowest_isomer_listed_kj_per_mol": 44.6}
{"isomer": "Nc1c[nH]c2cc(C3CC3)ccc12", "delta_h_relative_to_the_lowest_isomer_listed_kj_per_mol": 107.1}
{"isomer": "N#Cc1cc(C2CC2)ccc1CN", "delta_h_relative_to_the_lowest_isomer_listed_kj_per_mol": 132.7}
{"isomer": "CC[C@H]1N[C@H]1c1ccc(C#N)cc1", "delta_h_relative_to_the_lowest_isomer_listed_kj_per_mol": 138.5}
{"isomer": "C#CC/C=N/Cc1ccc(N)cc1", "delta_h_relative_to_the_lowest_isomer_listed_kj_per_mol": 253.3}
{"isomer": "CC#CC/C(=N\\C)c1ccncc1", "delta_h_relative_to_the_lowest_isomer_listed_kj_per_mol": 257.3}
{"isomer": "CC#C[C@H]1N[C@@H]1c1ccc(N)cc1", "delta_h_relative_to_the_lowest_isomer_listed_kj_per_mol": 273.1}